Reaction thermochemistry, computed (gas phase, 298.15 K, from a machine-learned potential, ±3 kJ/mol)

{"reaction": "O=[N+]([O-])OC=CC1CC1 + C (methane) -> C=CO[N+](=O)[O-] + CC1CC1 (methylcyclopropane)", "reaction_enthalpy_kj_per_mol": 25.1, "gibbs_energy_of_reaction_kj_per_mol": 16.3, "log10_k": -2.9}
{"reaction": "O=[N+]([O-])OC=CC1CC1 + O (water) -> O=[N+]([O-])OC(O)CC1CC1", "reaction_enthalpy_kj_per_mol": -77.6, "gibbs_energy_of_reaction_kj_per_mol": -27.4, "log10_k": 4.8}
{"reaction": "O=[N+]([O-])OC=CC1CC1 + Br (hydrogen bromide) -> O=[N+]([O-])OCC(Br)C1CC1", "reaction_enthalpy_kj_per_mol": -74.2, "gibbs_energy_of_reaction_kj_per_mol": -26.2, "log10_k": 4.6}
{"reaction": "O=[N+]([O-])OC=CC1CC1 + BrBr (bromine) -> O=[N+]([O-])OC(Br)C(Br)C1CC1", "reaction_enthalpy_kj_per_mol": -111.9, "gibbs_energy_of_reaction_kj_per_mol": -62.0, "log10_k": 10.9}
{"reaction": "O=[N+]([O-])OC=CC1CC1 + [H][H] (hydrogen) -> CC(C)C=CO[N+](=O)[O-]", "reaction_enthalpy_kj_per_mol": -152.2, "gibbs_energy_of_reaction_kj_per_mol": -120.1, "log10_k": 21.0}
{"reaction": "O=[N+]([O-])OC=CC1CC1 + [H][H] (hydrogen) -> CCCC=CO[N+](=O)[O-]", "reaction_enthalpy_kj_per_mol": -148.6, "gibbs_energy_of_reaction_kj_per_mol": -115.1, "log10_k": 20.2}
{"reaction": "O=[N+]([O-])OC=CC1CC1 + Cl (hydrogen chloride) -> O=[N+]([O-])OC(Cl)CC1CC1", "reaction_enthalpy_kj_per_mol": -65.4, "gibbs_energy_of_reaction_kj_per_mol": -19.2, "log10_k": 3.4}
{"reaction": "O=[N+]([O-])OC=CC1CC1 + O (water) -> O=[N+]([O-])OCC(O)C1CC1", "reaction_enthalpy_kj_per_mol": -47.0, "gibbs_energy_of_reaction_kj_per_mol": 1.1, "log10_k": -0.2}
{"reaction": "O=[N+]([O-])c1ccc(C=CBr)cc1 + O (water) -> O=[N+]([O-])c1ccc(CC(O)Br)cc1", "reaction_enthalpy_kj_per_mol": -53.4, "gibbs_energy_of_reaction_kj_per_mol": -2.5, "log10_k": 0.4}
{"reaction": "O=[N+]([O-])c1ccc(C=CBr)cc1 + C=CC=C (1,3-butadiene) -> O=[N+]([O-])c1ccc(C2CC=CCC2Br)cc1", "reaction_enthalpy_kj_per_mol": -173.1, "gibbs_energy_of_reaction_kj_per_mol": -108.2, "log10_k": 19.0}
{"reaction": "O=[N+]([O-])c1ccc(C=CBr)cc1 + [H][H] (hydrogen) -> O=[N+]([O-])c1ccc(CCBr)cc1", "reaction_enthalpy_kj_per_mol": -123.0, "gibbs_energy_of_reaction_kj_per_mol": -86.2, "log10_k": 15.1}
{"reaction": "O=[N+]([O-])c1ccc(C=CBr)cc1 + Cl (hydrogen chloride) -> O=[N+]([O-])c1ccc(C=CCl)cc1 + Br (hydrogen bromide)", "reaction_enthalpy_kj_per_mol": 5.0, "gibbs_energy_of_reaction_kj_per_mol": 4.9, "log10_k": -0.9}
{"reaction": "O=[N+]([O-])c1ccc(C=CBr)cc1 + Cl (hydrogen chloride) -> O=[N+]([O-])c1ccc(CC(Cl)Br)cc1", "reaction_enthalpy_kj_per_mol": -48.3, "gibbs_energy_of_reaction_kj_per_mol": -0.8, "log10_k": 0.1}
{"reaction": "O=[N+]([O-])c1ccc(C=CBr)cc1 + Br (hydrogen bromide) -> O=[N+]([O-])c1ccc(C(Br)CBr)cc1", "reaction_enthalpy_kj_per_mol": -66.9, "gibbs_energy_of_reaction_kj_per_mol": -19.0, "log10_k": 3.3}
{"reaction": "O=[N+]([O-])c1ccc(C=CBr)cc1 + 3 [H][H] (hydrogen) -> Nc1ccc(C=CBr)cc1 + 2 O (water)", "reaction_enthalpy_kj_per_mol": -460.6, "gibbs_energy_of_reaction_kj_per_mol": -447.1, "log10_k": 78.3}
{"reaction": "O=[N+]([O-])c1ccc(C=CBr)cc1 + BrBr (bromine) -> O=[N+]([O-])c1ccc(C(Br)C(Br)Br)cc1", "reaction_enthalpy_kj_per_mol": -88.8, "gibbs_energy_of_reaction_kj_per_mol": -36.0, "log10_k": 6.3}
{"reaction": "O=[N+]([O-])c1ccc(C=CC(F)F)cc1 + [H][H] (hydrogen) -> O=[N+]([O-])c1ccc(CCC(F)F)cc1", "reaction_enthalpy_kj_per_mol": -122.8, "gibbs_energy_of_reaction_kj_per_mol": -84.4, "log10_k": 14.8}
{"reaction": "O=[N+]([O-])c1ccc(C=CC(F)F)cc1 + BrBr (bromine) -> O=[N+]([O-])c1ccc(C(Br)C(Br)C(F)F)cc1", "reaction_enthalpy_kj_per_mol": -95.2, "gibbs_energy_of_reaction_kj_per_mol": -43.3, "log10_k": 7.6}
{"reaction": "O=[N+]([O-])c1ccc(C=CC(F)F)cc1 + C=CC=C (1,3-butadiene) -> O=[N+]([O-])c1ccc(C2CC=CCC2C(F)F)cc1", "reaction_enthalpy_kj_per_mol": -166.8, "gibbs_energy_of_reaction_kj_per_mol": -102.0, "log10_k": 17.9}
{"reaction": "O=[N+]([O-])c1ccc(C=CC(F)F)cc1 + Br (hydrogen bromide) -> O=[N+]([O-])c1ccc(CC(Br)C(F)F)cc1", "reaction_enthalpy_kj_per_mol": -60.8, "gibbs_energy_of_reaction_kj_per_mol": -12.5, "log10_k": 2.2}
{"reaction": "O=[N+]([O-])c1ccc(C=CC(F)F)cc1 + Cl (hydrogen chloride) -> O=[N+]([O-])c1ccc(CC(Cl)C(F)F)cc1", "reaction_enthalpy_kj_per_mol": -52.6, "gibbs_energy_of_reaction_kj_per_mol": -5.1, "log10_k": 0.9}
{"reaction": "O=[N+]([O-])c1ccc(C=CC(F)F)cc1 + O (water) -> O=[N+]([O-])c1ccc(CC(O)C(F)F)cc1", "reaction_enthalpy_kj_per_mol": -42.9, "gibbs_energy_of_reaction_kj_per_mol": 7.3, "log10_k": -1.3}
{"reaction": "O=[N+]([O-])c1ccc(C=CC(F)F)cc1 + O[N+](=O)[O-] (nitric acid) -> O=[N+]([O-])c1ccc(C=CC(F)F)c([N+](=O)[O-])c1 + O (water)", "reaction_enthalpy_kj_per_mol": -98.1, "gibbs_energy_of_reaction_kj_per_mol": -90.6, "log10_k": 15.9}
{"reaction": "O=[N+]([O-])c1ccc(C=CC(F)F)cc1 + O[N+](=O)[O-] (nitric acid) -> O=[N+]([O-])c1ccc(C=CC(F)F)cc1[N+](=O)[O-] + O (water)", "reaction_enthalpy_kj_per_mol": -76.3, "gibbs_energy_of_reaction_kj_per_mol": -69.7, "log10_k": 12.2}